## Geometry of C=C[C@H]1CCC[C@H]1NC(=O)c1cscn1, C11H14N2OS (computed, isolated molecules, Å, at the energy minimum)

29
C11H14N2OS
H -1.361 -3.009 -1.623
H 0.963 0.439 0.285
H -1.886 0.576 -0.302
C 1.915 -0.081 -2.313
C -1.909 -2.098 -1.388
H -0.249 2.160 4.327
C -1.433 -1.512 -0.042
H -2.964 -2.362 -1.369
H -0.572 -2.058 0.344
C 0.665 2.021 3.777
H 3.983 1.954 2.771
N -0.015 0.481 0.528
C 2.916 1.900 2.922
C -0.353 0.987 1.730
H -2.524 -0.401 -2.601
H 1.875 0.972 -2.561
O -1.498 1.049 2.154
H -1.334 -1.414 -3.408
H -2.199 -1.526 0.731
C -1.630 -1.006 -2.443
S 2.196 2.466 4.378
H 0.899 -1.801 -1.704
C 0.818 -0.745 -1.947
C -1.009 -0.070 -0.361
H -0.515 0.875 -2.259
N 2.085 1.414 2.048
C 0.800 1.483 2.531
C -0.540 -0.124 -1.823
H 2.875 -0.572 -2.380

Rotational constants (GHz): 1.213, 0.265, 0.229